Calculated conformers (isolated molecules, atoms numbered as in the SMILES, hydrogens last, ±0.1 kcal/mol):

**CC(C)[N@@]1C[C@@H]1CC#N**

conformer: shape | relative energy (kcal/mol)
- 1: C1-C2-N4-C5 -153°; C5-C6-C7-C8 -152° | 0.00
- 2: C1-C2-N4-C5 -152°; C5-C6-C7-C8 89° | 0.26

**CC(C)[N@@]1C[C@H]1CC#N**

- 1: C1-C2-N4-C5 -157°; C5-C6-C7-C8 160° | 0.00
- 2: C1-C2-N4-C5 -155°; C5-C6-C7-C8 -87° | 0.04
- 3: C1-C2-N4-C5 -40°; C5-C6-C7-C8 147° | 4.95
- 4: C1-C2-N4-C5 -31°; C5-C6-C7-C8 -98° | 5.63

**C=C(C)CN(C)/C=C\OC(C)=O**

- 1: C1-C2-C4-N5 119°; C2-C4-N5-C6 -61°; C4-N5-C7-C8 -155°; C7-C8-O9-C10 173°; C8-O9-C10-C11 179° | 0.00
- 2: C1-C2-C4-N5 -119°; C2-C4-N5-C6 60°; C4-N5-C7-C8 159°; C7-C8-O9-C10 179°; C8-O9-C10-C11 180° | 0.03
- 3: C1-C2-C4-N5 5°; C2-C4-N5-C6 78°; C4-N5-C7-C8 -6°; C7-C8-O9-C10 159°; C8-O9-C10-C11 -178° | 0.19
- 4: C1-C2-C4-N5 -117°; C2-C4-N5-C6 61°; C4-N5-C7-C8 -14°; C7-C8-O9-C10 170°; C8-O9-C10-C11 178° | 0.28
- 5: C1-C2-C4-N5 119°; C2-C4-N5-C6 -61°; C4-N5-C7-C8 12°; C7-C8-O9-C10 177°; C8-O9-C10-C11 178° | 0.30

**N[C@@H](CO)Cc1ccc([N+](=O)[O-])cc1**

- 1: H15-N1-C2-C3 72°; N1-C2-C3-O4 60°; C2-C3-O4-H20 -45°; N1-C2-C5-C6 -178°; C2-C5-C6-C7 93°; hydrogen bond O4-H···N1 2.29 Å | 0.00
- 2: H15-N1-C2-C3 -171°; N1-C2-C3-O4 57°; C2-C3-O4-H20 -43°; N1-C2-C5-C6 63°; C2-C5-C6-C7 77°; hydrogen bond O4-H···N1 2.25 Å | 0.12
- 3: H15-N1-C2-C3 -76°; N1-C2-C3-O4 -55°; C2-C3-O4-H20 40°; N1-C2-C5-C6 176°; C2-C5-C6-C7 107°; hydrogen bond O4-H···N1 2.20 Å | 1.07
- 4: H15-N1-C2-C3 164°; N1-C2-C3-O4 -57°; C2-C3-O4-H20 42°; N1-C2-C5-C6 -58°; C2-C5-C6-C7 91°; hydrogen bond O4-H···N1 2.23 Å | 1.21
- 5: H15-N1-C2-C3 168°; N1-C2-C3-O4 -60°; C2-C3-O4-H20 -73°; N1-C2-C5-C6 63°; C2-C5-C6-C7 -92° | 1.44

**COC(=O)[C@@H](Cl)CCCO**

- 1: C1-O2-C3-O4 2°; O2-C3-C5-Cl6 79°; C3-C5-C7-C8 82°; C5-C7-C8-C9 -60°; C7-C8-C9-O10 72° | 0.00
- 2: C1-O2-C3-O4 1°; O2-C3-C5-Cl6 83°; C3-C5-C7-C8 61°; C5-C7-C8-C9 61°; C7-C8-C9-O10 -72° | 0.40
- 3: C1-O2-C3-O4 3°; O2-C3-C5-Cl6 86°; C3-C5-C7-C8 177°; C5-C7-C8-C9 -176°; C7-C8-C9-O10 62° | 0.61
- 4: C1-O2-C3-O4 3°; O2-C3-C5-Cl6 84°; C3-C5-C7-C8 66°; C5-C7-C8-C9 -177°; C7-C8-C9-O10 59° | 0.87
- 5: C1-O2-C3-O4 -1°; O2-C3-C5-Cl6 148°; C3-C5-C7-C8 -179°; C5-C7-C8-C9 -53°; C7-C8-C9-O10 -52° | 1.49

**CC#CC[C@@H](O)[C@@H](O)[N+](=O)[O-]**

- 1: C3-C4-C5-O6 -45°; C4-C5-O6-H18 44°; C4-C5-C7-O8 -171°; C5-C7-O8-H20 39°; C5-C7-N9-O10 95°; hydrogen bond O8-H···O6 2.12 Å | 0.00
- 2: C3-C4-C5-O6 176°; C4-C5-O6-H18 66°; C4-C5-C7-O8 -171°; C5-C7-O8-H20 32°; C5-C7-N9-O10 -63°; hydrogen bond O6-H···O10 2.12 Å; hydrogen bond O8-H···O6 2.13 Å | 0.04
- 3: C3-C4-C5-O6 65°; C4-C5-O6-H18 58°; C4-C5-C7-O8 -169°; C5-C7-O8-H20 33°; C5-C7-N9-O10 105°; hydrogen bond O6-H···O11 2.30 Å; hydrogen bond O8-H···O6 2.10 Å | 1.38
- 4: C3-C4-C5-O6 -65°; C4-C5-O6-H18 179°; C4-C5-C7-O8 53°; C5-C7-O8-H20 164°; C5-C7-N9-O10 35°; hydrogen bond O6-H···O10 2.02 Å | 1.90
- 5: C3-C4-C5-O6 172°; C4-C5-O6-H18 64°; C4-C5-C7-O8 -56°; C5-C7-O8-H20 116°; C5-C7-N9-O10 62°; hydrogen bond O8-H···O11 1.94 Å | 2.19